## Enthalpies of isomers of C16H28N2OS2 (calculated, isolated molecules, 298.15 K, ±0.013 eV)

| isomer | ΔH relative to the lowest isomer listed (eV) |
| --- | --- |
| O=C(N[C@H]1CC[C@H]2CCSCNC[C@@H]2C1)[C@@H]1CCCCS1 | 0.000 |
| O=C(N[C@H]1CC[C@@H]2CCSCNC[C@H]2C1)[C@H]1CCCCS1 | 0.024 |
| O=C(N[C@H]1CC[C@H]2CCSCNC[C@@H]2C1)[C@H]1CCCCS1 | 0.232 |
| O=C(N[C@H]1CC[C@H]2CCSCNC[C@H]2C1)[C@@H]1CCCCS1 | 0.292 |